Calculated molecules in contact (gas phase, best geometry found, against the relaxed molecules far apart, ±0.004 eV)

pair: interaction energy (eV)
- S/C=C/CS with c1ccsc1: -0.208
- O=c1cccc[nH]1 with C=CC=O: -0.455
- C#C[C@@H]1C=CC1 with C1CO1: -0.165
- C[C@@H](F)CC#N with CC(C)=O: -0.312

20
S/C=C/CS and c1ccsc1, interaction energy -0.208 eV
S 2.5226 -1.0519 -0.6395
C 1.2642 -0.5871 0.4861
C 0.8870 -1.2318 1.5920
C -0.2326 -0.7397 2.4436
S -1.6531 -1.8830 2.4499
H 2.9853 -2.0949 0.0596
H 0.7705 0.3307 0.1880
H 1.3581 -2.1638 1.8825
H 0.0600 -0.6726 3.4915
H -0.5635 0.2452 2.1199
H -1.8714 -1.8242 1.1315
C 0.0765 1.1149 -2.3876
C -0.2107 2.1912 -1.5029
C -1.3030 1.9434 -0.7185
S -1.9842 0.4107 -1.0567
C -0.8059 0.0807 -2.2512
H 0.9003 1.1040 -3.0842
H 0.3635 3.1030 -1.4507
H -1.7459 2.5820 0.0267
H -0.8176 -0.8567 -2.7801

20
O=c1cccc[nH]1 and C=CC=O, interaction energy -0.455 eV
O -0.6106 -0.0214 1.4253
C 0.3638 0.7035 1.2301
C 0.9462 1.6029 2.2008
C 2.0278 2.3698 1.8954
C 2.6272 2.3142 0.6072
C 2.0837 1.4718 -0.3082
N 1.0023 0.7076 -0.0004
H 0.4778 1.6299 3.1724
H 2.4400 3.0333 2.6437
H 3.4837 2.9164 0.3539
H 2.4645 1.3579 -1.3114
H 0.6076 0.0842 -0.7069
C -3.2557 -2.9132 -1.1984
C -2.2227 -2.4488 -1.9075
C -1.2637 -1.5408 -1.2755
O -0.3053 -1.0702 -1.8679
H -3.3819 -2.6237 -0.1632
H -3.9892 -3.5805 -1.6254
H -2.0583 -2.7101 -2.9440
H -1.4372 -1.2827 -0.2200

19
C#C[C@@H]1C=CC1 and C1CO1, interaction energy -0.165 eV
C -1.1729 0.2916 -0.5469
C -1.0050 -0.5367 0.3154
C -0.7903 -1.5470 1.3407
C 0.5716 -1.5661 2.0190
C 0.8708 -2.8031 1.6058
C -0.4157 -2.9870 0.8325
H -1.3053 1.0314 -1.3052
H -1.6280 -1.5544 2.0388
H 1.0797 -0.8240 2.6167
H 1.7203 -3.4511 1.7623
H -1.0816 -3.7757 1.1804
H -0.3095 -3.0465 -0.2487
C 0.1703 3.4090 -1.1745
C 0.9131 2.5427 -2.0841
O -0.4782 2.8032 -2.2971
H -0.1354 3.0189 -0.2122
H 0.2856 4.4818 -1.2472
H 1.5705 2.9825 -2.8216
H 1.1401 1.5307 -1.7740